Relaxed molecules, calculated positions (Å). Atoms in the order of the SMILES, hydrogens last

O=CN(Cc1ccc([N+](=O)[O-])cc1)CC1CCC1:

atom,x (Å),y (Å),z (Å)
O1,-3.017,1.630,-1.499
C2,-2.310,0.740,-1.934
N3,-1.848,-0.309,-1.212
C4,-2.259,-0.443,0.175
C5,-1.268,0.123,1.163
C6,-0.851,1.452,1.050
C7,0.076,1.975,1.939
C8,0.570,1.156,2.943
N9,1.565,1.699,3.876
O10,1.924,2.855,3.712
O11,1.977,0.960,4.758
C12,0.162,-0.159,3.095
C13,-0.763,-0.668,2.192
C14,-0.911,-1.261,-1.783
C15,0.522,-1.040,-1.348
C16,1.630,-1.819,-2.093
C17,2.504,-0.549,-2.015
C18,1.216,0.270,-1.780
H19,-1.978,0.706,-2.982
H20,-2.422,-1.501,0.381
H21,-3.208,0.084,0.270
H22,-1.260,2.071,0.263
H23,0.416,2.996,1.866
H24,0.571,-0.757,3.893
H25,-1.087,-1.696,2.287
H26,-1.240,-2.272,-1.526
H27,-0.972,-1.167,-2.870
H28,0.625,-1.180,-0.271
H29,1.329,-2.028,-3.121
H30,2.006,-2.734,-1.639
H31,3.113,-0.300,-2.879
H32,3.132,-0.557,-1.126
H33,0.802,0.632,-2.723
H34,1.248,1.091,-1.066

OC(O)(CCl)CC1CC1:

atom,x (Å),y (Å),z (Å)
O1,0.240,-1.823,0.989
C2,0.364,-1.160,-0.240
O3,-0.804,-1.290,-1.008
C4,1.491,-1.744,-1.078
Cl5,1.305,-3.504,-1.285
C6,0.668,0.299,0.090
C7,-0.449,0.955,0.857
C8,-0.583,2.447,0.823
C9,-1.597,1.593,0.112
H10,0.117,-2.759,0.791
H11,-1.501,-0.827,-0.534
H12,1.490,-1.300,-2.068
H13,2.443,-1.582,-0.584
H14,0.841,0.837,-0.843
H15,1.588,0.331,0.676
H16,-0.695,0.475,1.794
H17,-0.889,2.949,1.727
H18,0.119,2.996,0.212
H19,-2.586,1.525,0.538
H20,-1.560,1.579,-0.967

CC(=O)NCC(=O)CP(C)(C)=O:

atom,x (Å),y (Å),z (Å)
C1,-2.825,-0.818,1.488
C2,-2.415,0.504,0.891
O3,-2.544,1.563,1.486
N4,-1.919,0.424,-0.374
C5,-1.382,1.588,-1.028
C6,0.136,1.636,-1.030
O7,0.747,2.175,-1.926
C8,0.864,0.967,0.117
P9,1.278,-0.752,-0.324
C10,2.568,-0.607,-1.561
C11,2.071,-1.416,1.144
O12,0.101,-1.536,-0.772
H13,-3.890,-0.965,1.312
H14,-2.281,-1.651,1.047
H15,-2.662,-0.785,2.561
H16,-1.577,-0.476,-0.685
H17,-1.738,2.463,-0.480
H18,-1.717,1.660,-2.061
H19,1.790,1.512,0.301
H20,0.253,0.951,1.020
H21,2.868,-1.608,-1.865
H22,2.176,-0.072,-2.424
H23,3.429,-0.067,-1.170
H24,2.439,-2.416,0.920
H25,1.334,-1.485,1.943
H26,2.900,-0.788,1.468

Cc1ccc(CCN(C)C)cc1:

atom,x (Å),y (Å),z (Å)
C1,3.760,-2.268,-2.138
C2,2.468,-1.653,-1.678
C3,2.212,-0.296,-1.867
C4,1.022,0.276,-1.430
C5,0.050,-0.491,-0.790
C6,-1.222,0.133,-0.291
C7,-1.050,0.680,1.124
N8,-2.286,1.191,1.695
C9,-2.100,1.464,3.109
C10,-2.728,2.397,1.020
C11,0.306,-1.848,-0.600
C12,1.496,-2.420,-1.039
H13,3.625,-3.317,-2.390
H14,4.148,-1.752,-3.014
H15,4.519,-2.210,-1.356
H16,2.947,0.319,-2.373
H17,0.843,1.331,-1.597
H18,-2.028,-0.602,-0.280
H19,-1.519,0.934,-0.969
H20,-0.695,-0.129,1.765
H21,-0.263,1.455,1.122
H22,-3.034,1.825,3.537
H23,-1.322,2.223,3.290
H24,-1.814,0.551,3.626
H25,-2.959,2.190,-0.023
H26,-1.968,3.195,1.057
H27,-3.634,2.766,1.497
H28,-0.438,-2.466,-0.114
H29,1.666,-3.479,-0.891

O=C1OC[C@H](CO)[C@H]1B(O)O:

atom,x (Å),y (Å),z (Å)
O1,-0.376,2.964,0.643
C2,-0.638,1.834,0.310
O3,-1.781,1.521,-0.319
C4,-1.842,0.099,-0.557
C5,-0.400,-0.395,-0.477
C6,-0.297,-1.834,-0.040
O7,-1.022,-2.609,-0.986
C8,0.218,0.604,0.498
B9,1.771,0.910,0.399
O10,2.270,2.145,0.622
O11,2.598,-0.130,0.100
H12,-2.461,-0.352,0.221
H13,-2.310,-0.050,-1.523
H14,0.069,-0.296,-1.459
H15,0.752,-2.134,0.001
H16,-0.732,-1.940,0.961
H17,-0.912,-3.537,-0.771
H18,0.024,0.272,1.529
H19,1.551,2.777,0.774
H20,3.516,0.148,0.075

C[S@](=O)[C@H](N)CN:

atom,x (Å),y (Å),z (Å)
C1,0.332,-2.397,-0.697
S2,-0.248,-1.260,0.561
O3,-1.721,-1.444,0.676
C4,0.015,0.265,-0.427
N5,1.443,0.462,-0.525
C6,-0.752,1.395,0.248
N7,-0.102,1.743,1.512
H8,-0.343,-2.328,-1.549
H9,1.350,-2.127,-0.965
H10,0.297,-3.396,-0.271
H11,-0.421,0.056,-1.405
H12,1.692,0.895,-1.401
H13,1.738,1.068,0.233
H14,-1.797,1.095,0.353
H15,-0.707,2.265,-0.408
H16,-0.432,2.639,1.840
H17,-0.343,1.068,2.227